Bonds broken and formed (computed, isolated molecules, 298.15 K, bond dissociation enthalpies in kcal/mol, from a machine-learned potential, ±0.5 kcal/mol)

Oc1cc(O)on1 + hydrogen bromide, Br → Oc1cc(Br)on1 + water, O
Broken: C-O in Oc1cc(O)on1 119.3, Br-H in hydrogen bromide, Br 87.2
Formed: C-Br in Oc1cc(Br)on1 84.3, O-H in water, O 118.6
ΔH = 206.5 - 202.9 = 3.6 kcal/mol

Oc1ccon1 + chlorine, ClCl → hydrogen chloride, Cl + Oc1nocc1Cl
Broken: H-C in Oc1ccon1 122.5, Cl-Cl in chlorine, ClCl 57.8
Formed: H-Cl in hydrogen chloride, Cl 103.0, C-Cl in Oc1nocc1Cl 100.5
ΔH = 180.3 - 203.5 = -23.2 kcal/mol